## Reaction enthalpies from bond strengths (calculated, gas phase, 298.15 K, bond dissociation enthalpies in kcal/mol, ±0.5 kcal/mol)

O=C(NCCl)OCC(F)(F)F + water, O -> OOCC(F)(F)F + O=CNCCl; broken O-C in O=C(NCCl)OCC(F)(F)F 99.5, O-H in water, O 118.6; formed O-O in OOCC(F)(F)F 44.3, C-H in O=CNCCl 94.2; ΔH 218.1 - 138.5 = 79.6 kcal/mol

O=C(NCCl)OCS + ammonia, N -> NCNC(=O)OCS + hydrogen chloride, Cl; broken C-Cl in O=C(NCCl)OCS 78.9, N-H in ammonia, N 107.2; formed C-N in NCNC(=O)OCS 83.6, Cl-H in hydrogen chloride, Cl 103.0; ΔH 186.1 - 186.6 = -0.5 kcal/mol

O=C(NCCl)OC[N+](=O)[O-] + hydrogen, [H][H] -> nitromethane, C[N+](=O)[O-] + O=C(O)NCCl; broken C-O in O=C(NCCl)OC[N+](=O)[O-] 89.1, H-H in hydrogen, [H][H] 104.1; formed C-H in nitromethane, C[N+](=O)[O-] 101.0, O-H in O=C(O)NCCl 111.4; ΔH 193.2 - 212.4 = -19.2 kcal/mol